Bond dissociation enthalpies (computed, gas phase, 298.15 K, some bonds left out, ±0.5 kcal/mol):

**OCc1ccc(-c2ccc(C(F)(F)F)cc2)[nH]1**

bond  radicals formed                                                 bond dissociation enthalpy (kcal/mol)
C-O   [OH] (hydroxyl radical) + [CH2]c1ccc(-c2ccc(C(F)(F)F)cc2)[nH]1  78.3
C-C   [CH2]O + FC(F)(F)c1ccc(-c2cc[c][nH]2)cc1                        108.3
C-C   OCc1cc[c][nH]1 + FC(F)(F)c1cc[c]cc1                             126.9
C-C   OCc1ccc(-c2cc[c]cc2)[nH]1 + F[C](F)F                            111.1
C-F   OCc1ccc(-c2ccc([C](F)F)cc2)[nH]1 + [F] (fluorine atom)          117.8
O-H   [O]Cc1ccc(-c2ccc(C(F)(F)F)cc2)[nH]1 + [H] (hydrogen atom)       105.3
C-H   O[CH]c1ccc(-c2ccc(C(F)(F)F)cc2)[nH]1 + [H] (hydrogen atom)      81.9
C-H   OCc1[c]cc(-c2ccc(C(F)(F)F)cc2)[nH]1 + [H] (hydrogen atom)       119.6
C-H   OCc1c[c]c(-c2ccc(C(F)(F)F)cc2)[nH]1 + [H] (hydrogen atom)       119.1
C-H   OCc1ccc(-c2[c]cc(C(F)(F)F)cc2)[nH]1 + [H] (hydrogen atom)       112.1
C-H   OCc1ccc(-c2c[c]c(C(F)(F)F)cc2)[nH]1 + [H] (hydrogen atom)       114.0
N-H   OCC1=CC=C(c2ccc(C(F)(F)F)cc2)[N]1 + [H] (hydrogen atom)         85.8

**C#Cc1cnccc1C(C)C**

bond  radicals formed                             bond dissociation enthalpy (kcal/mol)
C-C   [C]#C + CC(C)c1[c]cncc1                     140.1
C-C   C#Cc1[c]ccnc1 + C[CH]C (isopropyl radical)  102.6
C-C   C#Cc1cnccc1[CH]C + [CH3] (methyl radical)   76.2
C-H   [C]#Cc1cnccc1C(C)C + [H] (hydrogen atom)    130.7
C-H   C#Cc1[c]nccc1C(C)C + [H] (hydrogen atom)    108.0
C-H   C#Cc1cn[c]cc1C(C)C + [H] (hydrogen atom)    107.8
C-H   C#Cc1cnc[c]c1C(C)C + [H] (hydrogen atom)    112.6
C-H   C#Cc1cnccc1[C](C)C + [H] (hydrogen atom)    97.0
C-H   C#Cc1cnccc1C([CH2])C + [H] (hydrogen atom)  101.3

**C=CCC(=O)OOC(C)=O**

bond  radicals formed                              bond dissociation enthalpy (kcal/mol)
C-C   [CH]=C (vinyl radical) + [CH2]C(=O)OOC(C)=O  97.0
C-O   C=CC[C]=O + CC(=O)O[O]                       85.4
O-O   C=CCC([O])=O + CC([O])=O                     35.4
C-O   C=CCC(=O)O[O] + C[C]=O (acetyl radical)      86.0
C-H   [CH]=CCC(=O)OOC(C)=O + [H] (hydrogen atom)   111.5
C-H   C=[C]CC(=O)OOC(C)=O + [H] (hydrogen atom)    109.0
C-H   C=C[CH]C(=O)OOC(C)=O + [H] (hydrogen atom)   82.1
C-H   [CH2]C(=O)OOC(=O)CC=C + [H] (hydrogen atom)  99.7

**CC(O)CCC(C)(C)C**

bond  radicals formed                              bond dissociation enthalpy (kcal/mol)
C-C   [CH3] (methyl radical) + CC(C)(C)CC[CH]O     87.2
C-O   C[CH]CCC(C)(C)C + [OH] (hydroxyl radical)    95.6
C-C   C[CH]O + [CH2]CC(C)(C)C                      85.5
C-C   [CH2]C(C)O + [CH2]C(C)(C)C                   89.4
C-C   [CH2]CC(C)O + C[C](C)C (tert-butyl radical)  85.0
C-C   C[C](C)CCC(C)O + [CH3] (methyl radical)      87.0
C-H   [CH2]C(O)CCC(C)(C)C + [H] (hydrogen atom)    102.1
C-H   C[C](O)CCC(C)(C)C + [H] (hydrogen atom)      94.4
O-H   CC([O])CCC(C)(C)C + [H] (hydrogen atom)      106.0
C-H   CC(O)[CH]CC(C)(C)C + [H] (hydrogen atom)     98.9
C-H   CC(O)C[CH]C(C)(C)C + [H] (hydrogen atom)     99.4
C-H   [CH2]C(C)(C)CCC(C)O + [H] (hydrogen atom)    102.1

**N#Cc1cncc(-c2ccccc2)c1**

bond  radicals formed                                 bond dissociation enthalpy (kcal/mol)
C-C   [C]#N + [c]1cncc(-c2ccccc2)c1                   132.8
C-C   N#Cc1c[c]cnc1 + [c]1ccccc1 (phenyl radical)     119.2
C-H   N#Cc1[c]ncc(-c2ccccc2)c1 + [H] (hydrogen atom)  109.0
C-H   N#Cc1cn[c]c(-c2ccccc2)c1 + [H] (hydrogen atom)  107.3
C-H   N#Cc1cncc(-c2[c]cccc2)c1 + [H] (hydrogen atom)  112.8
C-H   N#Cc1cncc(-c2c[c]ccc2)c1 + [H] (hydrogen atom)  113.0
C-H   N#Cc1cncc(-c2cc[c]cc2)c1 + [H] (hydrogen atom)  113.2
C-H   N#Cc1[c]c(-c2ccccc2)cnc1 + [H] (hydrogen atom)  113.9

**CC(=O)NCOC(=O)CNC(C)=O**

bond  radicals formed                                   bond dissociation enthalpy (kcal/mol)
C-C   [CH3] (methyl radical) + CC(=O)NCC(=O)OCN[C]=O    91.8
C-N   C[C]=O (acetyl radical) + CC(=O)NCC(=O)OC[NH]     100.0
C-N   CC([NH])=O + [CH2]OC(=O)CNC(C)=O                  100.9
C-O   [CH2]NC(C)=O + CC(=O)NCC([O])=O                   90.3
C-O   CC(=O)NC[O] + CC(=O)NC[C]=O                       104.0
C-C   CC(=O)NCO[C]=O + [CH2]NC(C)=O                     89.5
C-N   [CH2]C(=O)OCNC(C)=O + CC([NH])=O                  93.6
C-N   CC(=O)NCOC(=O)C[NH] + C[C]=O (acetyl radical)     98.5
C-C   CC(=O)NCOC(=O)CN[C]=O + [CH3] (methyl radical)    91.2
C-H   [CH2]C(=O)NCOC(=O)CNC(C)=O + [H] (hydrogen atom)  100.3
N-H   CC(=O)[N]COC(=O)CNC(C)=O + [H] (hydrogen atom)    111.7
C-H   CC(=O)N[CH]OC(=O)CNC(C)=O + [H] (hydrogen atom)   102.1
C-H   CC(=O)N[CH]C(=O)OCNC(C)=O + [H] (hydrogen atom)   87.4
N-H   CC(=O)[N]CC(=O)OCNC(C)=O + [H] (hydrogen atom)    108.7
C-H   [CH2]C(=O)NCC(=O)OCNC(C)=O + [H] (hydrogen atom)  99.5

**O=[N+]([O-])OC1CCCC1**

bond  radicals formed                                bond dissociation enthalpy (kcal/mol)
C-O   [O][N+](=O)[O-] + [CH]1CCCC1                   82.4
C-H   O=[N+]([O-])OC1[CH]CCC1 + [H] (hydrogen atom)  96.6
C-H   O=[N+]([O-])OC1C[CH]CC1 + [H] (hydrogen atom)  96.6
N-O   O=[N+][O-] + [O]C1CCCC1                        41.3

**O=[N+]([O-])C1CCCC([N+](=O)[O-])C1**

bond  radicals formed                                              bond dissociation enthalpy (kcal/mol)
C-H   O=[N+]([O-])[C]1CCCC([N+](=O)[O-])C1 + [H] (hydrogen atom)   94.6
C-H   O=[N+]([O-])C1[CH]CCC([N+](=O)[O-])C1 + [H] (hydrogen atom)  100.5
C-H   O=[N+]([O-])C1C[CH]CC([N+](=O)[O-])C1 + [H] (hydrogen atom)  99.7
C-H   O=[N+]([O-])C1[CH]C([N+](=O)[O-])CCC1 + [H] (hydrogen atom)  100.5
C-N   O=[N+][O-] + O=[N+]([O-])C1C[CH]CCC1                         60.9